Calculated dissociation curves of dimethyl sulfoxide (CS(C)=O) and carbon disulfide (S=C=S), O···S (isolated molecules, molecules kept rigid in the shapes that they have in contact, zero with the same shapes far apart, ±0.4 kJ/mol)

distance (Å)  interaction energy (kJ/mol)
2.61          -5.4
2.81          -11.2
3.01          -12.5
3.21          -11.8
3.41          -10.3
3.71          -7.9
4.01          -5.9
4.51          -3.6
5.01          -2.2
6.01          -0.9
7.01          -0.4
9.01          -0.1